Relaxed molecules: calculated positions (Å); atoms in no particular order

atom x y z
C1 1.57 -0.42 0.89
F2 -0.66 -1.78 -4.97
C3 0.38 -0.07 0.25
F4 -2.18 1.10 3.63
C5 -1.32 1.91 2.98
C6 -0.55 0.71 0.94
C7 0.90 0.77 2.88
F8 -2.05 2.67 2.17
C9 1.83 -0.01 2.19
H10 2.31 -1.00 0.36
C11 0.47 -1.80 -1.55
C12 -0.78 -0.09 -3.35
C13 0.22 -2.24 -2.85
H14 0.48 -3.23 -3.17
C15 -0.41 -1.37 -3.72
F16 -0.78 2.71 3.90
H17 -1.48 0.98 0.47
H18 1.09 1.10 3.89
C19 -0.52 0.33 -2.05
C20 -0.28 1.12 2.24
H21 0.94 -2.48 -0.85
H22 -1.26 0.56 -4.07
C23 0.11 -0.52 -1.13
H24 -0.79 1.33 -1.75
H25 2.76 -0.28 2.67

Bonds of each atom but hydrogen, with their lengths:
C1: C3 1.40, C9 1.39, H10 1.08
F2: C15 1.34
C3: C1 1.40, C6 1.40, C23 1.48
F4: C5 1.35
C5: F4 1.35, F8 1.33, F16 1.33, C20 1.50
C6: C3 1.40, H17 1.08, C20 1.39
C7: C9 1.40, H18 1.08, C20 1.39
F8: C5 1.33
C9: C1 1.39, C7 1.40, H25 1.08
C11: C13 1.40, H21 1.08, C23 1.39
C12: C15 1.38, C19 1.39, H22 1.08
C13: C11 1.40, H14 1.07, C15 1.38
C15: F2 1.34, C12 1.38, C13 1.38
F16: C5 1.33
C19: C12 1.39, C23 1.40, H24 1.08
C20: C5 1.50, C6 1.39, C7 1.39
C23: C3 1.48, C11 1.39, C19 1.40

Aromatic bonds: C1:C3, C1:C9, C3:C6, C6:C20, C7:C9, C7:C20, C11:C13, C11:C23, C12:C15, C12:C19, C13:C15, C19:C23

SMILES: Fc1ccc(-c2cccc(C(F)(F)F)c2)cc1

Atoms in the order of the SMILES: F2, C15, C13, C11, C23, C3, C1, C9, C7, C20, C5, F16, F8, F4, C6, C19, C12

atom x y z
C1 1.00 1.00 0.99
H2 -1.50 0.15 1.61
C3 2.30 -2.38 0.19
C4 -0.08 1.29 -1.24
C5 -3.51 0.62 -2.49
H6 0.33 -1.76 0.92
H7 1.40 1.04 3.00
H8 0.87 1.66 -1.61
C9 1.39 -1.57 0.99
H10 3.26 -1.98 -0.09
C11 -1.41 0.44 0.58
C12 -1.16 1.20 -2.09
C13 -0.19 0.90 0.10
C14 -2.51 0.34 -0.27
H15 1.59 1.90 0.85
O16 2.14 -2.63 1.59
H17 -1.07 1.49 -3.13
N18 -4.42 0.54 -3.21
N19 0.88 0.47 2.35
C20 -2.38 0.72 -1.61
H21 1.90 -3.15 -0.46
C22 1.78 -0.20 1.41
H23 2.84 -0.07 1.55
H24 -3.46 -0.02 0.09

Bonds of each atom but hydrogen, with their lengths:
C1: C13 1.49, H15 1.09, N19 1.46, C22 1.49
C3: C9 1.46, H10 1.08, O16 1.43, H21 1.08
C4: H8 1.08, C12 1.38, C13 1.40
C5: N18 1.16, C20 1.44
C9: C3 1.46, H6 1.08, O16 1.43, C22 1.49
C11: H2 1.07, C13 1.39, C14 1.39
C12: C4 1.38, H17 1.08, C20 1.40
C13: C1 1.49, C4 1.40, C11 1.39
C14: C11 1.39, C20 1.40, H24 1.08
O16: C3 1.43, C9 1.43
N18: C5 1.16
N19: C1 1.46, H7 1.01, C22 1.46
C20: C5 1.44, C12 1.40, C14 1.40
C22: C1 1.49, C9 1.49, N19 1.46, H23 1.08

Triple bond: C5#N18
Aromatic bonds: C4:C12, C4:C13, C11:C13, C11:C14, C12:C20, C14:C20

SMILES: N#Cc1ccc([C@H]2N[C@H]2[C@H]2CO2)cc1

Atoms in the order of the SMILES: N18, C5, C20, C14, C11, C13, C1, N19, C22, C9, C3, O16, C4, C12

atom x y z
C1 -0.34 -0.29 0.14
C2 2.93 -1.47 1.21
H3 -1.86 3.55 -2.14
H4 -3.06 0.17 -1.84
F5 3.45 -0.23 1.30
H6 1.52 -1.18 2.80
C7 0.37 -1.31 0.86
C8 -1.49 -0.58 -0.59
H9 0.28 -3.57 1.31
C10 -1.69 1.73 -1.26
F11 3.77 -2.28 1.89
C12 -0.54 2.03 -0.53
F13 2.99 -1.83 -0.07
N14 -2.40 2.74 -1.91
C15 0.13 1.03 0.16
H16 -2.98 2.43 -2.67
C17 1.54 -1.52 1.77
H18 -1.86 -1.60 -0.61
C19 -2.16 0.41 -1.28
C20 0.56 -2.53 1.27
H21 1.03 1.26 0.71
H22 -0.17 3.04 -0.51

Bonds of each atom but hydrogen, with their lengths:
C1: C7 1.44, C8 1.39, C15 1.40
C2: F5 1.35, F11 1.35, F13 1.33, C17 1.50
F5: C2 1.35
C7: C1 1.44, C17 1.50, C20 1.30
C8: C1 1.39, H18 1.09, C19 1.38
C10: C12 1.39, N14 1.40, C19 1.40
F11: C2 1.35
C12: C10 1.39, C15 1.39, H22 1.08
F13: C2 1.33
N14: H3 1.00, C10 1.40, H16 1.01
C15: C1 1.40, C12 1.39, H21 1.08
C17: C2 1.50, H6 1.08, C7 1.50, C20 1.49
C19: H4 1.09, C8 1.38, C10 1.40
C20: C7 1.30, H9 1.08, C17 1.49

Double bond: C7=C20
Aromatic bonds: C1:C8, C1:C15, C8:C19, C10:C12, C10:C19, C12:C15

SMILES: Nc1ccc(C2=C[C@H]2C(F)(F)F)cc1

Atoms in the order of the SMILES: N14, C10, C12, C15, C1, C7, C20, C17, C2, F5, F11, F13, C8, C19

atom x y z
O1 -3.45 2.27 -1.95
C2 1.85 -2.35 0.85
C3 1.92 -2.83 2.16
C4 1.54 -2.02 3.22
H5 1.59 -2.38 4.23
C6 -2.23 1.67 -1.69
C7 1.35 -0.54 -0.83
H8 2.15 -2.99 0.03
H9 -3.28 -0.17 -1.39
C10 1.08 -0.73 2.96
H11 -3.71 4.05 -1.47
H12 2.27 -3.83 2.34
H13 0.77 -0.09 3.78
H14 -0.96 3.38 -1.96
O15 -3.27 3.67 -2.24
C16 1.01 -0.26 1.66
C17 0.15 1.60 -1.45
H18 2.22 0.10 -1.00
H19 0.64 0.74 1.46
H20 1.45 -1.38 -1.52
C21 -1.01 2.33 -1.73
C22 -2.31 0.31 -1.40
C23 0.10 0.24 -1.15
C24 -1.15 -0.39 -1.13
C25 1.39 -1.06 0.58
H26 -1.21 -1.44 -0.89
H27 1.10 2.10 -1.47

Bonds of each atom but hydrogen, with their lengths:
O1: C6 1.38, O15 1.44
C2: C3 1.40, H8 1.08, C25 1.40
C3: C2 1.40, C4 1.39, H12 1.07
C4: C3 1.39, H5 1.07, C10 1.39
C6: O1 1.38, C21 1.39, C22 1.39
C7: H18 1.09, H20 1.09, C23 1.51, C25 1.50
C10: C4 1.39, H13 1.09, C16 1.38
O15: O1 1.44, H11 0.96
C16: C10 1.38, H19 1.08, C25 1.40
C17: C21 1.40, C23 1.39, H27 1.07
C21: C6 1.39, H14 1.08, C17 1.40
C22: C6 1.39, H9 1.08, C24 1.38
C23: C7 1.51, C17 1.39, C24 1.40
C24: C22 1.38, C23 1.40, H26 1.08
C25: C2 1.40, C7 1.50, C16 1.40

Aromatic bonds: C2:C3, C2:C25, C3:C4, C4:C10, C6:C21, C6:C22, C10:C16, C16:C25, C17:C21, C17:C23, C22:C24, C23:C24

SMILES: OOc1ccc(Cc2ccccc2)cc1

Atoms in the order of the SMILES: O15, O1, C6, C22, C24, C23, C7, C25, C16, C10, C4, C3, C2, C17, C21